**Calculated proton affinities (gas phase, 298.15 K, ±2 kJ/mol)**

CC(=O)CC#CCc1ccccc1

ion formed	atom	proton affinity (kJ/mol)
CC(=[OH+])CC#CCc1ccccc1	O	861

CC(=O)NCC#CCC#N

ion formed	atom	proton affinity (kJ/mol)
CC(=[OH+])NCC#CCC#N	O	889

CC(=O)NCC#CCC(C)(C)C

ion formed	atom	proton affinity (kJ/mol)
CC(=[OH+])NCC#CCC(C)(C)C	O	914